# Computed geometry and vibrations (gas phase, Å, at the energy minimum)

## CCNC(=O)[C@@H](C)N, C5H12N2O

Frequencies (harmonic, cm-1): 52, 68, 91, 194, 225, 242, 265, 299, 332, 396, 444, 534, 605, 646, 748, 777, 874, 888, 914, 962, 1027, 1058, 1110, 1141, 1156, 1185, 1237, 1295, 1341, 1365, 1377, 1397, 1407, 1417, 1487, 1500, 1503, 1506, 1513, 1567, 1661, 1740, 3033, 3039, 3042, 3066, 3110, 3112, 3124, 3137, 3146, 3508, 3593, 3604
Zero-point energy: 467 kJ/mol
Entropy at 298.15 K (vibrations below 60 cm^-1 counted as 60): 402.3 J/(mol K)
Rotational constants (GHz): 3.337, 1.241, 1.136

20
CCNC(=O)[C@@H](C)N C5H12N2O
C 1.6659 1.2662 1.1488
H 2.5274 0.6720 0.8560
N -0.8648 -0.4408 -0.2278
C 0.5330 0.3538 1.5942
H 0.8748 -0.2400 2.4460
H -0.7206 -1.3750 -3.4998
H 1.3473 1.8728 0.3008
C -0.4554 -0.7594 -2.6411
C 0.2611 -0.6545 0.4817
O 1.0434 -1.5671 0.2614
C -1.1868 -1.2349 -1.3959
H -1.3828 0.3908 0.0051
H -0.9118 -2.2644 -1.1747
H -0.7116 0.2748 -2.8690
H -0.3878 1.9929 2.3953
N -0.6538 1.1562 1.8940
H 0.6198 -0.8261 -2.4868
H -1.2912 0.6456 2.4906
H -2.2654 -1.1943 -1.5401
H 1.9593 1.9314 1.9613

## CCNC(=O)[C@@H](N)C#N, C5H9N3O

Frequencies (harmonic, cm-1): 37, 56, 84, 139, 211, 241, 258, 276, 330, 404, 440, 482, 557, 590, 646, 750, 816, 865, 904, 916, 1008, 1102, 1121, 1139, 1183, 1201, 1255, 1307, 1344, 1396, 1400, 1420, 1489, 1502, 1512, 1565, 1671, 1762, 2291, 3044, 3071, 3075, 3114, 3127, 3139, 3512, 3598, 3616
Zero-point energy: 389 kJ/mol
Entropy at 298.15 K (vibrations below 60 cm^-1 counted as 60): 413.6 J/(mol K)
Rotational constants (GHz): 3.060, 0.940, 0.827

18
CCNC(=O)[C@@H](N)C#N C5H9N3O
H 0.6433 -1.1232 0.5116
H -0.1986 -1.8354 -2.2501
H -2.2350 -1.0791 -0.0941
C -0.3906 0.5999 0.4866
H 0.4996 1.2699 2.2770
H -1.2087 -2.5127 -0.0532
H -1.9524 -1.9875 -2.3924
O -1.3747 1.2545 0.2030
H 2.4734 0.6429 0.2334
C -1.2757 -1.4855 -0.4076
C -1.1506 -1.4211 -1.9206
N 2.0192 0.4592 1.1190
N -0.2435 -0.7169 0.2641
C 0.9558 2.6390 0.7790
H 2.6714 0.7227 1.8444
H -1.2164 -0.3878 -2.2553
N 1.1870 3.7159 0.4278
C 0.7966 1.2449 1.2275